Distorted molecules, computed positions (pm) and forces (nN, ±0.014). Atoms in the order of the SMILES, hydrogens last

O=[N+]([O-])OC[C@@H](O)Cc1ccccc1

Energy above the relaxed shape: 239 zJ

Positions:
O1 184.9 -78.3 309.2
N2 205.5 -157.4 209.3
O3 240.7 -274.0 200.7
O4 202.9 -91.5 84.1
C5 160.5 36.6 91.0
C6 161.1 91.6 -55.1
O7 301.1 91.1 -94.5
C8 66.4 10.4 -145.5
C9 -76.9 6.7 -92.4
C10 -153.8 117.1 -95.2
C11 -284.1 117.9 -50.5
C12 -334.6 6.8 7.1
C13 -254.7 -110.8 23.5
C14 -114.4 -107.1 -27.9
H15 234.2 99.1 156.1
H16 58.1 45.6 135.7
H17 121.4 194.8 -44.7
H18 327.6 7.0 -105.3
H19 106.8 -95.1 -153.9
H20 73.1 51.0 -246.2
H21 -111.9 201.7 -154.2
H22 -341.8 207.9 -64.7
H23 -437.7 4.4 48.2
H24 -296.8 -191.7 68.7
H25 -56.7 -198.7 -20.9

Forces:
O1 0.713 -5.444 -4.441
N2 1.325 2.620 3.178
O3 -1.605 3.270 1.072
O4 0.627 -4.808 0.143
C5 -0.900 6.624 1.588
C6 0.860 -1.061 2.442
O7 -4.536 8.163 0.275
C8 1.309 -1.431 -0.342
C9 5.291 -1.783 -0.151
C10 -0.466 3.631 -2.794
C11 0.783 2.412 -0.941
C12 -1.200 -4.595 2.641
C13 4.775 6.004 -3.800
C14 -7.457 -2.375 2.614
H15 -2.112 -1.456 -1.972
H16 1.376 -0.255 -0.546
H17 1.225 -0.703 -0.637
H18 2.001 -7.299 -0.867
H19 -0.795 1.722 0.303
H20 -0.283 0.297 -0.112
H21 -0.881 -0.597 1.162
H22 -0.352 0.017 0.209
H23 1.242 0.096 -0.743
H24 -1.251 -3.588 1.840
H25 0.308 0.535 -0.121

Bond to hydrogen, length, relaxed length, force on H away from its neighbour:
C5–H15 116.5 108.7 -3.219
C5–H16 112.1 108.8 -1.495
C6–H17 111.1 109.1 -1.151
O7–H18 88.8 96.0 7.612
C8–H19 113.3 109.1 -1.910
C8–H20 108.8 109.1 0.197
C10–H21 111.3 108.4 -1.401
C11–H22 107.8 108.0 0.175
C12–H23 111.0 108.1 -1.431
C13–H24 101.8 108.2 4.186
C14–H25 108.5 108.2 -0.296

O=C(Cl)C(=O)c1ccc([N+](=O)[O-])cc1

Energy above the relaxed shape: 1598 zJ

Positions:
O1 108.3 173.7 292.7
C2 71.8 65.9 333.0
Cl3 10.4 15.2 471.1
C4 68.6 -55.5 237.4
O5 139.4 -143.6 278.6
C6 17.8 -37.2 67.8
C7 45.0 -110.5 -14.0
C8 17.3 -119.6 -133.6
C9 -58.8 -10.9 -162.7
N10 -95.3 5.5 -324.7
O11 -74.6 -77.8 -398.3
O12 -175.6 112.0 -342.7
C13 -74.7 83.3 -94.9
C14 -33.5 92.0 50.6
H15 118.2 -221.1 24.8
H16 44.8 -190.4 -220.6
H17 -134.4 186.9 -137.4
H18 -50.4 177.1 93.1

Forces:
O1 -0.056 -0.885 1.884
C2 -0.009 1.778 -8.540
Cl3 -2.108 -0.387 7.068
C4 2.669 0.274 -4.003
O5 -1.033 -1.150 -1.473
C6 -6.174 26.931 35.110
C7 17.535 -33.271 -7.272
C8 -3.059 -2.699 -17.781
C9 2.753 -15.759 -20.778
N10 -8.073 11.786 9.450
O11 2.566 -6.524 -6.220
O12 4.668 -5.425 -0.342
C13 -7.250 28.310 16.410
C14 -0.768 -11.123 -12.864
H15 -3.127 5.022 -0.879
H16 -0.463 1.520 3.321
H17 2.994 -5.221 1.522
H18 -1.063 6.824 5.386

Bond to hydrogen, length, relaxed length, force on H away from its neighbour:
C7–H15 138.2 108.0 -5.923
C8–H16 115.5 107.7 -3.544
C13–H17 126.9 107.8 -6.181
C14–H18 96.6 107.9 8.566